**Heats of reaction (calculated, gas phase, 298.15 K, ±1 kcal/mol)**

reaction: type; ΔH (kcal/mol); ΔG (kcal/mol)
- C[Si](C)(C)CC(=O)CC(N)=O + ClCl (chlorine) → C[Si](C)(C)CC(=O)C(Cl)C(N)=O + Cl (hydrogen chloride): chlorination of a saturated carbon; -24.3; -24.2
- CC(C)(C)c1cccc(NC(=O)CBr)c1 + O (water) → CC(C)(C)c1cccc(N)c1 + O=C(O)CBr: hydrolysis of the C(=O)-N bond; 6.5; 4.4
- CC(C)C1(C(C)C(C)(C)C)CC(CN)(C(C)(C)C)Cc2cnsc21 + ClCl (chlorine) → CC(C)C1(C(C)(Cl)C(C)(C)C)CC(CN)(C(C)(C)C)Cc2cnsc21 + Cl (hydrogen chloride): chlorination of a saturated carbon; -23.1; -21.5
- C[Si](C)(C)c1n[nH]c2c(C(=CN)CCO)c(S(N)(=O)=O)ccc12 + ClCl (chlorine) → C[Si](C)(C)c1n[nH]c2c(C(=CN)CCO)c(S(N)(=O)=O)cc(Cl)c12 + Cl (hydrogen chloride): chlorination of the aromatic ring; -24.8; -24.4